Bond dissociation enthalpy by substituent, computed (isolated molecules, 298.15 K, from a machine-learned potential, ±0.5 kcal/mol)

{"substituent": "benzyl", "molecule": "C#Cc1ccc(Cc2ccccc2)[nH]1", "product": "C#Cc1[c]cc(Cc2ccccc2)[nH]1 + [H]", "bond_dissociation_enthalpy_kcal_per_mol": 119.8}
{"substituent": "methoxy", "molecule": "C#Cc1ccc(OC)[nH]1", "product": "C#Cc1[c]cc(OC)[nH]1 + [H]", "bond_dissociation_enthalpy_kcal_per_mol": 119.9}
{"substituent": "cyclobutyl", "molecule": "C#Cc1ccc(C2CCC2)[nH]1", "product": "C#Cc1[c]cc(C2CCC2)[nH]1 + [H]", "bond_dissociation_enthalpy_kcal_per_mol": 119.9}
{"substituent": "ethyl", "molecule": "C#Cc1ccc(CC)[nH]1", "product": "C#Cc1[c]cc(CC)[nH]1 + [H]", "bond_dissociation_enthalpy_kcal_per_mol": 119.9}
{"substituent": "H", "molecule": "C#Cc1ccc[nH]1", "product": "C#Cc1[c]cc[nH]1 + [H]", "bond_dissociation_enthalpy_kcal_per_mol": 120.1}
{"substituent": "fluoro", "molecule": "C#Cc1ccc(F)[nH]1", "product": "C#Cc1[c]cc(F)[nH]1 + [H]", "bond_dissociation_enthalpy_kcal_per_mol": 120.2}
{"substituent": "vinyl", "molecule": "C#Cc1ccc(C=C)[nH]1", "product": "C#Cc1[c]cc(C=C)[nH]1 + [H]", "bond_dissociation_enthalpy_kcal_per_mol": 120.2}
{"substituent": "acetoxy", "molecule": "C#Cc1ccc(OC(C)=O)[nH]1", "product": "C#Cc1[c]cc(OC(C)=O)[nH]1 + [H]", "bond_dissociation_enthalpy_kcal_per_mol": 120.2}
{"substituent": "methoxycarbonyl", "molecule": "C#Cc1ccc(C(=O)OC)[nH]1", "product": "C#Cc1[c]cc(C(=O)OC)[nH]1 + [H]", "bond_dissociation_enthalpy_kcal_per_mol": 120.3}
{"substituent": "4-cyanophenyl", "molecule": "C#Cc1ccc(-c2ccc(C#N)cc2)[nH]1", "product": "C#Cc1[c]cc(-c2ccc(C#N)cc2)[nH]1 + [H]", "bond_dissociation_enthalpy_kcal_per_mol": 120.4}
{"substituent": "methylsulfonyl", "molecule": "C#Cc1ccc(S(C)(=O)=O)[nH]1", "product": "C#Cc1[c]cc(S(C)(=O)=O)[nH]1 + [H]", "bond_dissociation_enthalpy_kcal_per_mol": 120.4}